Computed bond dissociation enthalpies (gas phase, 298.15 K, machine-learned potential, ±2 kJ/mol)

Cc1oc(N)cc1N:

bond: radicals formed | bond dissociation enthalpy (kJ/mol)
N-H: Cc1oc([NH])cc1N + hydrogen atom, [H] | 314
N-H: Cc1oc(N)cc1[NH] + hydrogen atom, [H] | 343
C-H: [CH2]c1oc(N)cc1N + hydrogen atom, [H] | 343
C-C: methyl radical, [CH3] + Nc1[c]oc(N)c1 | 435
C-N: Cc1[c]cc(N)o1 + amino radical, [NH2] | 445
C-N: Cc1o[c]cc1N + amino radical, [NH2] | 462
C-H: Cc1oc(N)[c]c1N + hydrogen atom, [H] | 488

FC(F)(F)c1cc(C2CC2)c(C2CC2)o1:

C-H: FC(F)(F)c1cc(C2CC2)c([C]2CC2)o1 + hydrogen atom, [H] | 397
C-H: FC(F)(F)c1cc([C]2CC2)c(C2CC2)o1 + hydrogen atom, [H] | 409
C-H: FC(F)(F)c1cc(C2CC2)c(C2[CH]C2)o1 + hydrogen atom, [H] | 453
C-H: FC(F)(F)c1cc(C2[CH]C2)c(C2CC2)o1 + hydrogen atom, [H] | 455
C-C: F[C](F)F + [c]1cc(C2CC2)c(C2CC2)o1 | 484
C-F: fluorine atom, [F] + F[C](F)c1cc(C2CC2)c(C2CC2)o1 | 496
C-C: FC(F)(F)c1c[c]c(C2CC2)o1 + [CH]1CC1 | 502
C-H: FC(F)(F)c1[c]c(C2CC2)c(C2CC2)o1 + hydrogen atom, [H] | 503
C-C: FC(F)(F)c1cc(C2CC2)[c]o1 + [CH]1CC1 | 513

N#Cc1cc(C(=O)O)c(C(=O)O)o1:

C-C: N#Cc1cc(C(=O)O)[c]o1 + O=[C]O | 464
C-O: N#Cc1cc(C(=O)O)c([C]=O)o1 + hydroxyl radical, [OH] | 466
C-O: N#Cc1cc([C]=O)c(C(=O)O)o1 + hydroxyl radical, [OH] | 469
C-C: N#Cc1c[c]c(C(=O)O)o1 + O=[C]O | 471
O-H: N#Cc1cc(C([O])=O)c(C(=O)O)o1 + hydrogen atom, [H] | 476
O-H: N#Cc1cc(C(=O)O)c(C([O])=O)o1 + hydrogen atom, [H] | 479
C-H: N#Cc1[c]c(C(=O)O)c(C(=O)O)o1 + hydrogen atom, [H] | 513
C-C: [C]#N + O=C(O)c1c[c]oc1C(=O)O | 568